Geometry and vibrations, calculated (isolated molecules, Å, at the energy minimum)

**CC(=O)NC/C=C\C(=O)CC=O, C8H11NO3**

23
CC(=O)NC/C=C\C(=O)CC=O
C -2.2074 1.9235 -2.1533
C -0.7937 1.4085 -2.2513
O -0.3283 0.9784 -3.2942
N -0.0614 1.4695 -1.1085
C 1.2614 0.8809 -1.0743
C 1.2307 -0.6259 -1.0795
C 0.8874 -1.4037 -0.0420
C 0.4942 -0.8991 1.2884
O 0.1980 0.2631 1.5100
C 0.4815 -1.9258 2.4029
C 0.0383 -1.3340 3.7149
O 0.6836 -1.4236 4.7292
H -2.8892 1.1067 -2.3797
H -2.4434 2.3324 -1.1737
H -2.3477 2.6923 -2.9091
H -0.5217 1.5891 -0.2230
H 1.7591 1.2439 -0.1784
H 1.8020 1.2273 -1.9508
H 1.5044 -1.1105 -2.0078
H 0.9220 -2.4801 -0.1537
H -0.2087 -2.7270 2.1192
H 1.4703 -2.3724 2.5123
H -0.9316 -0.8137 3.7028

Harmonic vibrations (cm^-1): 20, 36, 48, 52, 64, 93, 107, 152, 214, 274, 304, 334, 378, 436, 478, 485, 532, 598, 620, 657, 716, 766, 840, 872, 900, 958, 1006, 1011, 1021, 1059, 1068, 1081, 1116, 1134, 1207, 1242, 1283, 1314, 1334, 1396, 1408, 1424, 1439, 1446, 1475, 1482, 1492, 1541, 1662, 1731, 1741, 1786, 2975, 3033, 3059, 3088, 3102, 3144, 3144, 3150, 3168, 3189, 3641
Zero-point energy: 115.1 kcal/mol
Entropy at 298.15 K (vibrations below 60 cm^-1 counted as 60): 492.6 J/(mol K)
Rotational constants (GHz): 2.177, 0.386, 0.355

**C=C[C@@H](CC)OC/C=C/[S@@](C)=O, C9H16O2S**

28
C=C[C@@H](CC)OC/C=C/[S@@](C)=O
C 0.1451 -2.6043 -0.2043
C 1.2123 -1.8594 0.0779
C 1.1364 -0.4736 0.6438
C 1.7833 -0.3850 2.0152
C 1.6709 1.0038 2.6262
O 1.8272 0.4539 -0.1910
C 1.2498 0.6160 -1.4745
C -0.1172 1.2258 -1.4062
C -1.1983 0.6599 -1.9349
S -2.7600 1.5014 -1.8572
C -3.5821 0.2518 -0.8551
O -2.5796 2.6875 -0.9912
H -0.8561 -2.2240 -0.0415
H 0.2390 -3.6095 -0.5892
H 2.2120 -2.2451 -0.0938
H 0.0823 -0.1794 0.7238
H 1.3016 -1.1238 2.6579
H 2.8317 -0.6753 1.9195
H 2.0983 1.0218 3.6272
H 0.6268 1.3102 2.7010
H 2.1923 1.7371 2.0161
H 1.2105 -0.3373 -2.0098
H 1.9260 1.2837 -2.0073
H -0.2303 2.1728 -0.8881
H -1.1857 -0.2805 -2.4747
H -3.0504 0.1762 0.0913
H -4.6013 0.5946 -0.6959
H -3.5846 -0.6992 -1.3853

Harmonic vibrations (cm^-1): 19, 32, 44, 83, 100, 125, 131, 177, 200, 229, 237, 261, 296, 312, 351, 367, 387, 426, 476, 518, 584, 690, 690, 743, 766, 800, 877, 943, 949, 950, 970, 975, 983, 1019, 1025, 1056, 1084, 1107, 1123, 1146, 1157, 1196, 1216, 1289, 1301, 1305, 1319, 1324, 1328, 1364, 1398, 1401, 1416, 1453, 1463, 1472, 1486, 1498, 1504, 1516, 1678, 1690, 2994, 3024, 3040, 3041, 3042, 3084, 3094, 3114, 3135, 3138, 3148, 3151, 3158, 3160, 3164, 3231
Zero-point energy: 148.3 kcal/mol
Entropy at 298.15 K (vibrations below 60 cm^-1 counted as 60): 509.4 J/(mol K)
Rotational constants (GHz): 1.148, 0.410, 0.381

**C=C[C@@H](CC)OC/C=C\[S@](C)=O, C9H16O2S**

28
C=C[C@@H](CC)OC/C=C\[S@](C)=O
C -0.7045 -0.5501 2.0281
C -0.3786 -1.5018 1.1544
C 0.6781 -1.3501 0.1032
C 1.7652 -2.4038 0.2203
C 2.5752 -2.2700 1.5010
O 0.1165 -1.5123 -1.2045
C -0.7729 -0.4748 -1.5719
C -0.0218 0.7971 -1.8351
C -0.2559 1.9893 -1.2842
S -1.4884 2.2632 -0.0367
C -2.3094 3.6124 -0.8911
O -0.7756 2.8705 1.1150
H -0.2226 0.4201 2.0196
H -1.4673 -0.7140 2.7764
H -0.8852 -2.4621 1.1709
H 1.1261 -0.3523 0.1900
H 1.2954 -3.3878 0.1633
H 2.4127 -2.3094 -0.6520
H 1.9443 -2.3759 2.3822
H 3.0582 -1.2939 1.5556
H 3.3522 -3.0311 1.5470
H -1.5444 -0.3278 -0.8134
H -1.2522 -0.8128 -2.4905
H 0.8075 0.7035 -2.5287
H 0.3610 2.8575 -1.4911
H -1.5806 4.3957 -1.0908
H -2.7494 3.2380 -1.8137
H -3.0835 3.9827 -0.2234

Harmonic vibrations (cm^-1): 13, 48, 59, 72, 111, 118, 140, 178, 214, 226, 238, 282, 290, 324, 358, 366, 401, 430, 489, 507, 586, 696, 699, 738, 775, 785, 876, 950, 954, 966, 971, 976, 983, 1011, 1027, 1034, 1070, 1095, 1099, 1126, 1173, 1206, 1220, 1283, 1304, 1313, 1330, 1338, 1352, 1360, 1392, 1406, 1420, 1453, 1470, 1473, 1498, 1501, 1507, 1516, 1669, 1690, 2998, 3040, 3042, 3044, 3046, 3088, 3096, 3115, 3124, 3134, 3142, 3145, 3149, 3155, 3162, 3230
Zero-point energy: 148.5 kcal/mol
Entropy at 298.15 K (vibrations below 60 cm^-1 counted as 60): 506.9 J/(mol K)
Rotational constants (GHz): 1.416, 0.437, 0.385

**COC(CBr)(OC)c1ccncc1, C9H12BrNO2**

25
COC(CBr)(OC)c1ccncc1
C 0.6529 -0.8659 -2.1031
O -0.3473 -1.2318 -1.1594
C -0.1520 -0.6953 0.1308
C -1.3368 -1.2827 0.9001
Br -1.2736 -0.8473 2.7806
O 1.0900 -1.0497 0.6579
C 1.2950 -2.4430 0.8420
C -0.2104 0.8207 0.1186
C -1.1914 1.4626 -0.6313
C -1.2484 2.8493 -0.6147
N -0.4100 3.6186 0.0861
C 0.5236 2.9893 0.8012
C 0.6659 1.6059 0.8533
H 0.3760 -1.3481 -3.0349
H 0.6844 0.2148 -2.2457
H 1.6357 -1.2119 -1.7853
H -2.2633 -0.8775 0.5098
H -1.3448 -2.3639 0.8175
H 1.0213 -3.0041 -0.0517
H 2.3555 -2.5665 1.0375
H 0.7303 -2.8128 1.6989
H -1.8873 0.8937 -1.2325
H -1.9996 3.3705 -1.1936
H 1.1961 3.6231 1.3647
H 1.4385 1.1519 1.4531

Harmonic vibrations (cm^-1): 44, 54, 96, 106, 130, 144, 163, 179, 229, 248, 306, 313, 362, 373, 387, 454, 514, 634, 644, 676, 706, 742, 765, 834, 859, 896, 985, 998, 1005, 1008, 1009, 1089, 1095, 1111, 1111, 1151, 1180, 1188, 1190, 1226, 1240, 1243, 1265, 1268, 1331, 1355, 1439, 1469, 1473, 1482, 1499, 1507, 1519, 1528, 1530, 1612, 1647, 3032, 3037, 3104, 3109, 3118, 3152, 3156, 3174, 3176, 3186, 3197, 3232
Zero-point energy: 126.2 kcal/mol
Entropy at 298.15 K (vibrations below 60 cm^-1 counted as 60): 483.0 J/(mol K)
Rotational constants (GHz): 0.742, 0.505, 0.370

**C=CC(C=C)C[C@@H](C=C)S(C)(=O)=O, C10H16O2S**

29
C=CC(C=C)C[C@@H](C=C)S(C)(=O)=O
C 0.8051 2.3534 2.7882
C 1.6056 1.8359 1.8574
C 1.1921 0.9295 0.7260
C 1.4812 1.6145 -0.5823
C 2.3795 1.1963 -1.4728
C -0.2768 0.5151 0.8104
C -0.6411 -0.5072 -0.2702
C 0.0422 -1.8225 -0.0785
C 0.8182 -2.3892 -1.0017
S -2.4248 -0.7103 -0.2111
C -2.7843 -1.8076 -1.5474
O -2.7567 -1.3771 1.0167
O -3.0195 0.5601 -0.5164
H 1.2020 3.0042 3.5535
H -0.2552 2.1475 2.8201
H 2.6607 2.0863 1.8724
H 1.8168 0.0320 0.7730
H 0.9062 2.5149 -0.7779
H 2.5551 1.7376 -2.3913
H 2.9675 0.3043 -1.2975
H -0.9159 1.3925 0.6960
H -0.4856 0.0803 1.7893
H -0.4286 -0.1024 -1.2622
H -0.1176 -2.3035 0.8797
H 1.3062 -3.3355 -0.8190
H 0.9896 -1.9138 -1.9586
H -2.2998 -2.7631 -1.3749
H -2.4558 -1.3548 -2.4789
H -3.8662 -1.9174 -1.5422

Harmonic vibrations (cm^-1): 30, 47, 80, 82, 88, 102, 111, 186, 209, 210, 219, 273, 305, 320, 324, 334, 404, 414, 460, 499, 534, 593, 641, 652, 697, 768, 823, 847, 899, 940, 943, 951, 966, 970, 978, 995, 1021, 1025, 1027, 1034, 1073, 1114, 1156, 1175, 1188, 1230, 1253, 1299, 1304, 1318, 1320, 1333, 1349, 1351, 1373, 1392, 1457, 1458, 1459, 1461, 1463, 1502, 1683, 1687, 1692, 3026, 3048, 3064, 3067, 3102, 3136, 3144, 3145, 3148, 3160, 3166, 3168, 3183, 3234, 3240, 3243
Zero-point energy: 152.1 kcal/mol
Entropy at 298.15 K (vibrations below 60 cm^-1 counted as 60): 517.5 J/(mol K)
Rotational constants (GHz): 0.983, 0.469, 0.393